Computed positions (Å), relaxed molecules. Atoms in the order of the SMILES, hydrogens last

20
C7H10O3
C 1.557 -3.940 2.650
C 0.955 -3.180 1.934
C 0.276 -2.244 1.043
C 1.290 -1.439 0.244
O 0.629 -0.602 -0.713
C 0.152 0.543 -0.220
O 0.240 0.913 0.921
O -0.436 1.204 -1.212
C -0.990 2.477 -0.830
C -1.618 3.070 -2.064
H 2.072 -4.613 3.289
H -0.370 -2.791 0.354
H -0.346 -1.564 1.623
H 1.902 -0.829 0.905
H 1.923 -2.093 -0.346
H -1.717 2.317 -0.035
H -0.189 3.100 -0.436
H -2.407 2.426 -2.443
H -0.874 3.206 -2.846
H -2.047 4.041 -1.823

Bonds of each atom but hydrogen, with their lengths:
C1: C2 1.205, H11 1.061
C2: C1 1.205, C3 1.460
C3: C2 1.460, C4 1.521, H12 1.091, H13 1.089
C4: C3 1.521, O5 1.433, H14 1.088, H15 1.085
O5: C4 1.433, C6 1.335
C6: O5 1.335, O7 1.203, O8 1.329
O7: C6 1.203
O8: C6 1.329, C9 1.440
C9: O8 1.440, C10 1.506, H16 1.089, H17 1.089
C10: C9 1.506, H18 1.087, H19 1.088, H20 1.089

Double bond: C6=O7
Triple bond: C1#C2

SMILES: C#CCCOC(=O)OCC

---

11
C2H5N3Si
Si -0.553 1.653 0.660
N 0.117 0.105 0.143
C -0.318 -0.830 -0.742
C 0.628 -1.816 -0.709
N 1.597 -1.458 0.183
N 1.292 -0.308 0.693
H -0.848 1.590 2.096
H -1.781 1.805 -0.132
H 0.414 2.714 0.359
H -1.229 -0.716 -1.300
H 0.679 -2.740 -1.254

Bonds of each atom but hydrogen, with their lengths:
Si1: N2 1.764, H7 1.467, H8 1.469, H9 1.467
N2: Si1 1.764, C3 1.359, N6 1.362
C3: N2 1.359, C4 1.367, H10 1.074
C4: C3 1.367, N5 1.365, H11 1.074
N5: C4 1.365, N6 1.294
N6: N2 1.362, N5 1.294

Aromatic bonds: N2:C3, N2:N6, C3:C4, C4:N5, N5:N6

SMILES: [SiH3]n1ccnn1

---

25
C8H14O3
C 1.979 -0.016 2.489
C 1.050 0.742 1.570
C 1.744 1.843 0.800
O 0.857 2.521 -0.064
O 0.533 -0.136 0.543
C -0.591 -0.816 0.835
O -1.127 -0.793 1.912
C -1.078 -1.605 -0.355
C -0.875 -0.905 -1.673
C -1.779 0.244 -2.022
C -1.905 -1.068 -2.751
H 2.388 0.657 3.241
H 1.441 -0.812 2.998
H 2.803 -0.449 1.922
H 0.200 1.147 2.117
H 2.131 2.583 1.499
H 2.587 1.419 0.246
H 0.433 1.852 -0.606
H -0.560 -2.566 -0.346
H -2.134 -1.809 -0.182
H 0.151 -0.820 -1.997
H -1.364 1.082 -2.560
H -2.555 0.497 -1.313
H -1.566 -1.110 -3.774
H -2.766 -1.681 -2.529

Bonds of each atom but hydrogen, with their lengths:
C1: C2 1.511, H12 1.089, H13 1.087, H14 1.090
C2: C1 1.511, C3 1.512, O5 1.447, H15 1.089
C3: C2 1.512, O4 1.412, H16 1.089, H17 1.094
O4: C3 1.412, H18 0.960
O5: C2 1.447, C6 1.346
C6: O5 1.346, O7 1.203, C8 1.509
O7: C6 1.203
C8: C6 1.509, C9 1.506, H19 1.092, H20 1.089
C9: C8 1.506, C10 1.503, C11 1.500, H21 1.079
C10: C9 1.503, C11 1.506, H22 1.079, H23 1.081
C11: C9 1.500, C10 1.506, H24 1.079, H25 1.080

Double bond: C6=O7

SMILES: C[C@@H](CO)OC(=O)CC1CC1

---

26
C9H13BO3
C -2.108 -3.466 -1.057
C -1.434 -2.352 -0.307
C -0.160 -2.509 0.228
C 0.469 -1.461 0.898
C -0.166 -0.236 1.055
C 0.508 0.909 1.760
O 0.709 2.034 0.920
C 1.616 1.780 -0.151
B 1.819 3.134 -0.935
O 2.650 3.162 -2.011
O 1.174 4.261 -0.536
C -1.448 -0.075 0.523
C -2.069 -1.117 -0.147
H -2.115 -3.264 -2.128
H -1.594 -4.412 -0.898
H -3.143 -3.582 -0.738
H 0.352 -3.457 0.117
H 1.464 -1.603 1.300
H 1.468 0.578 2.169
H -0.110 1.271 2.581
H 2.572 1.410 0.245
H 1.229 0.996 -0.810
H 2.697 4.036 -2.401
H 0.638 4.060 0.239
H -1.951 0.876 0.634
H -3.063 -0.975 -0.551

Bonds of each atom but hydrogen, with their lengths:
C1: C2 1.503, H14 1.090, H15 1.088, H16 1.089
C2: C1 1.503, C3 1.391, C13 1.398
C3: C2 1.391, C4 1.394, H17 1.083
C4: C3 1.394, C5 1.389, H18 1.082
C5: C4 1.389, C6 1.504, C12 1.397
C6: C5 1.504, O7 1.418, H19 1.095, H20 1.089
O7: C6 1.418, C8 1.426
C8: O7 1.426, B9 1.578, H21 1.099, H22 1.095
B9: C8 1.578, O10 1.360, O11 1.358
O10: B9 1.360, H23 0.958
O11: B9 1.358, H24 0.963
C12: C5 1.397, C13 1.386, H25 1.082
C13: C2 1.398, C12 1.386, H26 1.082

Aromatic bonds: C2:C3, C2:C13, C3:C4, C4:C5, C5:C12, C12:C13

SMILES: Cc1ccc(COCB(O)O)cc1

---

18
C5H10O3
C 0.971 1.626 1.138
O 0.645 0.290 0.792
C -0.112 0.149 -0.386
C -1.452 0.850 -0.309
O 0.571 0.687 -1.492
C -0.285 -1.339 -0.616
C 0.204 -2.351 0.314
O 0.934 -2.035 -0.881
H 1.336 2.178 0.273
H 0.113 2.146 1.567
H 1.756 1.565 1.885
H -2.034 0.630 -1.200
H -1.998 0.515 0.571
H -1.310 1.926 -0.257
H 1.330 0.112 -1.641
H -1.089 -1.592 -1.298
H -0.255 -3.331 0.311
H 0.677 -2.026 1.228

Bonds of each atom but hydrogen, with their lengths:
C1: O2 1.418, H9 1.089, H10 1.091, H11 1.085
O2: C1 1.418, C3 1.407
C3: O2 1.407, C4 1.514, O5 1.407, C6 1.516
C4: C3 1.514, H12 1.087, H13 1.088, H14 1.087
O5: C3 1.407, H15 0.964
C6: C3 1.516, C7 1.459, O8 1.428, H16 1.084
C7: C6 1.459, O8 1.436, H17 1.082, H18 1.079
O8: C6 1.428, C7 1.436

SMILES: CO[C@@](C)(O)[C@@H]1CO1

---

33
C15H15NO2
C -2.923 1.270 3.328
C -2.095 1.262 2.075
C -0.893 1.963 2.001
C -0.137 1.963 0.836
C -0.578 1.282 -0.300
C 0.266 1.274 -1.510
C 1.769 1.269 -1.352
O 2.219 0.383 -0.345
C 2.020 -0.954 -0.541
C 1.600 -1.521 -1.741
C 1.450 -2.905 -1.820
C 1.711 -3.717 -0.728
C 2.131 -3.136 0.467
C 2.284 -1.763 0.564
N -0.105 1.296 -2.738
O -1.490 1.401 -2.902
C -1.780 0.572 -0.228
C -2.517 0.559 0.945
H -2.340 1.609 4.182
H -3.778 1.938 3.219
H -3.310 0.276 3.548
H -0.537 2.502 2.868
H 0.804 2.493 0.820
H 2.225 1.056 -2.320
H 2.110 2.250 -1.025
H 1.379 -0.911 -2.603
H 1.122 -3.342 -2.754
H 1.588 -4.788 -0.801
H 2.337 -3.755 1.329
H 2.604 -1.294 1.483
H -1.570 1.450 -3.857
H -2.127 0.021 -1.088
H -3.440 -0.005 0.986

Bonds of each atom but hydrogen, with their lengths:
C1: C2 1.502, H19 1.088, H20 1.090, H21 1.089
C2: C1 1.502, C3 1.393, C18 1.396
C3: C2 1.393, C4 1.389, H22 1.081
C4: C3 1.389, C5 1.396, H23 1.080
C5: C4 1.396, C6 1.475, C17 1.398
C6: C5 1.475, C7 1.511, N15 1.283
C7: C6 1.511, O8 1.415, H24 1.091, H25 1.089
O8: C7 1.415, C9 1.366
C9: O8 1.366, C10 1.392, C14 1.395
C10: C9 1.392, C11 1.394, H26 1.079
C11: C10 1.394, C12 1.386, H27 1.082
C12: C11 1.386, C13 1.394, H28 1.081
C13: C12 1.394, C14 1.385, H29 1.081
C14: C9 1.395, C13 1.385, H30 1.080
N15: C6 1.283, O16 1.399
O16: N15 1.399, H31 0.960
C17: C5 1.398, C18 1.385, H32 1.079
C18: C2 1.396, C17 1.385, H33 1.082

Double bond: C6=N15
Aromatic bonds: C2:C3, C2:C18, C3:C4, C4:C5, C5:C17, C9:C10, C9:C14, C10:C11, C11:C12, C12:C13, C13:C14, C17:C18

SMILES: Cc1ccc(/C(COc2ccccc2)=N\O)cc1

---

18
C6H7F3O2
C -1.266 -2.971 -0.535
C -0.513 -1.924 -0.205
C -0.261 -0.752 -1.106
C -0.909 0.487 -0.551
O -0.355 1.761 -0.957
C -0.219 1.366 0.376
O 1.062 0.965 0.783
C 1.851 1.957 1.245
F 2.088 2.887 0.325
F 1.311 2.578 2.298
F 2.997 1.424 1.617
H -1.420 -3.792 0.150
H -1.739 -3.038 -1.506
H -0.049 -1.885 0.774
H 0.807 -0.568 -1.206
H -0.668 -0.946 -2.099
H -1.993 0.478 -0.512
H -0.728 1.973 1.112

Bonds of each atom but hydrogen, with their lengths:
C1: C2 1.331, H12 1.080, H13 1.082
C2: C1 1.331, C3 1.500, H14 1.084
C3: C2 1.500, C4 1.504, H15 1.088, H16 1.091
C4: C3 1.504, O5 1.447, C6 1.452, H17 1.085
O5: C4 1.447, C6 1.397
C6: C4 1.452, O5 1.397, O7 1.403, H18 1.081
O7: C6 1.403, C8 1.349
C8: O7 1.349, F9 1.329, F10 1.336, F11 1.317
F9: C8 1.329
F10: C8 1.336
F11: C8 1.317

Double bond: C1=C2

SMILES: C=CC[C@@H]1O[C@@H]1OC(F)(F)F

---

28
C14H10N2O2
N 1.832 -5.993 -1.877
C 1.504 -4.977 -1.428
C 1.099 -3.715 -0.878
C 2.053 -2.727 -0.629
C 1.656 -1.508 -0.101
C 0.312 -1.268 0.180
C -0.142 0.095 0.674
O -1.350 -0.073 1.376
C 0.890 0.679 1.567
N 1.702 1.162 2.233
C -0.330 1.036 -0.540
C -0.728 2.413 -0.157
C -0.108 3.615 -0.212
C -1.010 4.566 0.367
C -2.107 3.871 0.737
O -1.962 2.550 0.427
C -0.636 -2.258 -0.064
C -0.245 -3.480 -0.591
H 3.094 -2.919 -0.844
H 2.399 -0.750 0.109
H -1.780 0.788 1.447
H -1.084 0.571 -1.177
H 0.605 1.085 -1.097
H 0.876 3.801 -0.606
H -0.856 5.623 0.489
H -3.036 4.143 1.202
H -1.673 -2.071 0.171
H -0.976 -4.255 -0.779

Bonds of each atom but hydrogen, with their lengths:
N1: C2 1.158
C2: N1 1.158, C3 1.435
C3: C2 1.435, C4 1.396, C18 1.394
C4: C3 1.396, C5 1.386, H19 1.080
C5: C4 1.386, C6 1.394, H20 1.082
C6: C5 1.394, C7 1.519, C17 1.392
C7: C6 1.519, O8 1.407, C9 1.484, C11 1.547
O8: C7 1.407, H21 0.965
C9: C7 1.484, N10 1.156
N10: C9 1.156
C11: C7 1.547, C12 1.484, H22 1.091, H23 1.089
C12: C11 1.484, C13 1.354, O16 1.372
C13: C12 1.354, C14 1.433, H24 1.076
C14: C13 1.433, C15 1.350, H25 1.075
C15: C14 1.350, O16 1.365, H26 1.074
O16: C12 1.372, C15 1.365
C17: C6 1.392, C18 1.387, H27 1.080
C18: C3 1.394, C17 1.387, H28 1.082

Triple bonds: N1#C2, C9#N10
Aromatic bonds: C3:C4, C3:C18, C4:C5, C5:C6, C6:C17, C12:C13, C12:O16, C13:C14, C14:C15, C15:O16, C17:C18

SMILES: N#Cc1ccc([C@@](O)(C#N)Cc2ccco2)cc1